# Reaction enthalpies from bond strengths, calculated (isolated molecules, 298.15 K, bond dissociation enthalpies in kJ/mol, ±2 kJ/mol)

COC(=O)c1cc(N)n[nH]1 + hydrogen bromide (Br) -> Nc1cc(Br)[nH]n1 + methyl formate (COC=O): ΔH 70.3 kJ/mol
  broken: C-C in COC(=O)c1cc(N)n[nH]1 480.6, Br-H in hydrogen bromide (Br) 364.7
  formed: C-Br in Nc1cc(Br)[nH]n1 359.1, C-H in methyl formate (COC=O) 415.9

C=CC(=O)OC[SiH3] + hydrogen ([H][H]) -> acrylic acid (C=CC(=O)O) + C[SiH3]: ΔH -102.6 kJ/mol
  broken: O-C in C=CC(=O)OC[SiH3] 346.2, H-H in hydrogen ([H][H]) 435.4
  formed: O-H in acrylic acid (C=CC(=O)O) 459.6, C-H in C[SiH3] 424.6